# Conformers, computed (isolated molecules, atoms numbered as in the SMILES, hydrogens last, ±0.4 kJ/mol)

## COC(=O)[C@]1(OCc2cccnc2)[C@@H](OC)CC[C@@H]1O

| conformer | shape | relative energy (kJ/mol) |
| --- | --- | --- |
| 1 | C1-O2-C3-O4 3°; O2-C3-C5-O6 -26°; C3-C5-O6-C7 -64°; C5-O6-C7-C8 -160°; O6-C7-C8-C9 53° | 0.00 |
| 2 | C1-O2-C3-O4 0°; O2-C3-C5-O6 35°; C3-C5-O6-C7 67°; C5-O6-C7-C8 -166°; O6-C7-C8-C9 54°; hydrogen bond O20-H···O4 2.12 Å | 1.08 |
| 3 | C1-O2-C3-O4 -1°; O2-C3-C5-O6 8°; C3-C5-O6-C7 71°; C5-O6-C7-C8 -154°; O6-C7-C8-C9 30°; hydrogen bond O20-H···O4 1.92 Å | 3.40 |
| 4 | C1-O2-C3-O4 -4°; O2-C3-C5-O6 166°; C3-C5-O6-C7 -69°; C5-O6-C7-C8 161°; O6-C7-C8-C9 104° | 7.07 |
| 5 | C1-O2-C3-O4 -4°; O2-C3-C5-O6 176°; C3-C5-O6-C7 72°; C5-O6-C7-C8 -157°; O6-C7-C8-C9 68° | 11.04 |

## COC(=O)[C@@]1(Oc2c(OC(F)(F)F)ccnc2N)CC[C@H](N)NC1

| conformer | shape | relative energy (kJ/mol) |
| --- | --- | --- |
| 1 | C1-O2-C3-O4 3°; O2-C3-C5-O6 78°; C3-C5-O6-C7 -57°; C5-O6-C7-C8 90°; C7-C8-O9-C10 166°; C3 on C5 equatorial; O6 on C5 axial; N22 on C21 equatorial; hydrogen bond N18-H···N23 2.00 Å | 0.00 |
| 2 | C1-O2-C3-O4 -1°; O2-C3-C5-O6 179°; C3-C5-O6-C7 110°; C5-O6-C7-C8 114°; C7-C8-O9-C10 104°; C3 on C5 equatorial; O6 on C5 axial; N22 on C21 equatorial; hydrogen bond N18-H···O4 1.96 Å | 0.97 |
| 3 | C1-O2-C3-O4 -2°; O2-C3-C5-O6 60°; C3-C5-O6-C7 91°; C5-O6-C7-C8 -86°; C7-C8-O9-C10 -100°; C3 on C5 axial; O6 on C5 equatorial; N22 on C21 axial | 14.40 |
| 4 | C1-O2-C3-O4 -1°; O2-C3-C5-O6 -115°; C3-C5-O6-C7 87°; C5-O6-C7-C8 96°; C7-C8-O9-C10 99°; C3 on C5 axial; O6 on C5 equatorial; N22 on C21 axial | 14.75 |
| 5 | C1-O2-C3-O4 0°; O2-C3-C5-O6 23°; C3-C5-O6-C7 106°; C5-O6-C7-C8 111°; C7-C8-O9-C10 92°; C3 on C5 equatorial; O6 on C5 axial; N22 on C21 equatorial | 18.30 |

## COC(=O)[C@@]1(Oc2cc(C)[nH]n2)CCCCN1

| conformer | shape | relative energy (kJ/mol) |
| --- | --- | --- |
| 1 | C1-O2-C3-O4 -3°; O2-C3-C5-O6 -39°; C3-C5-O6-C7 -60°; C5-O6-C7-C8 -179°; C3 on C5 equatorial; O6 on C5 axial | 0.00 |
| 2 | C1-O2-C3-O4 3°; O2-C3-C5-O6 142°; C3-C5-O6-C7 -63°; C5-O6-C7-C8 -177°; C3 on C5 equatorial; O6 on C5 axial | 0.25 |
| 3 | C1-O2-C3-O4 0°; O2-C3-C5-O6 57°; C3-C5-O6-C7 71°; C5-O6-C7-C8 -37°; C3 on C5 equatorial; O6 on C5 axial | 12.54 |
| 4 | C1-O2-C3-O4 2°; O2-C3-C5-O6 43°; C3-C5-O6-C7 56°; C5-O6-C7-C8 -180° | 22.74 |
| 5 | C1-O2-C3-O4 -4°; O2-C3-C5-O6 -34°; C3-C5-O6-C7 -59°; C5-O6-C7-C8 177°; hydrogen bond N17-H···N12 2.28 Å | 23.33 |

## COC(=O)[C@@]1(Oc2ccncn2)CCCOCc2ccoc21

| conformer | shape | relative energy (kJ/mol) |
| --- | --- | --- |
| 1 | C1-O2-C3-O4 3°; O2-C3-C5-O6 36°; C3-C5-O6-C7 53°; C5-O6-C7-C8 178° | 0.00 |
| 2 | C1-O2-C3-O4 0°; O2-C3-C5-O6 -151°; C3-C5-O6-C7 56°; C5-O6-C7-C8 -179° | 3.43 |
| 3 | C1-O2-C3-O4 4°; O2-C3-C5-O6 -180°; C3-C5-O6-C7 -67°; C5-O6-C7-C8 -180° | 4.61 |
| 4 | C1-O2-C3-O4 5°; O2-C3-C5-O6 31°; C3-C5-O6-C7 51°; C5-O6-C7-C8 -180° | 5.42 |

## COC(=O)[C@@]1(P(C)C)CN[C@@H]2CCOC[C@@H]21

| conformer | shape | relative energy (kJ/mol) |
| --- | --- | --- |
| 1 | C1-O2-C3-O4 1°; O2-C3-C5-P6 91°; C3-C5-P6-C7 57°; N10 on C11 axial; C5 on C16 equatorial | 0.00 |
| 2 | C1-O2-C3-O4 -1°; O2-C3-C5-P6 -96°; C3-C5-P6-C7 46°; N10 on C11 axial; C5 on C16 equatorial | 1.80 |
| 3 | C1-O2-C3-O4 1°; O2-C3-C5-P6 94°; C3-C5-P6-C7 61° | 17.68 |

## COC(=O)[C@@]1(P(C)C)CN[C@@H]2CCOC[C@H]21

| conformer | shape | relative energy (kJ/mol) |
| --- | --- | --- |
| 1 | C1-O2-C3-O4 -1°; O2-C3-C5-P6 -95°; C3-C5-P6-C7 -63°; N10 on C11 equatorial; C5 on C16 equatorial | 0.00 |
| 2 | C1-O2-C3-O4 -1°; O2-C3-C5-P6 78°; C3-C5-P6-C7 -68°; N10 on C11 equatorial; C5 on C16 equatorial | 2.31 |
| 3 | C1-O2-C3-O4 -1°; O2-C3-C5-P6 74°; C3-C5-P6-C7 -70°; N10 on C11 equatorial; C5 on C16 equatorial | 7.69 |
| 4 | C1-O2-C3-O4 0°; O2-C3-C5-P6 48°; C3-C5-P6-C7 -85°; N10 on C11 equatorial; C5 on C16 equatorial | 9.08 |
| 5 | C1-O2-C3-O4 -1°; O2-C3-C5-P6 42°; C3-C5-P6-C7 62°; N10 on C11 equatorial; C5 on C16 equatorial | 9.98 |